# Calculated bonds broken and formed (isolated molecules, 298.15 K, bond dissociation enthalpies in kcal/mol, ±0.5 kcal/mol)

CC(C#N)C(N)=O + hydrogen bromide, Br -> CC(Br)C(N)=O + hydrogen cyanide, C#N
Broken: C-C in CC(C#N)C(N)=O 112.8, Br-H in hydrogen bromide, Br 87.2
Formed: C-Br in CC(Br)C(N)=O 63.9, C-H in hydrogen cyanide, C#N 126.3
ΔH = 200.0 - 190.2 = 9.8 kcal/mol